**Bonds broken and formed (calculated, gas phase, 298.15 K, bond dissociation enthalpies in kJ/mol, from a machine-learned potential, ±3 kJ/mol)**

CC(=O)Oc1cccc(NC(=O)CCN)c1 + S -> CC(=O)Oc1cccc(S)c1 + NCCC(N)=O; broken C-N in CC(=O)Oc1cccc(NC(=O)CCN)c1 470.3, S-H in S 380.5; formed C-S in CC(=O)Oc1cccc(S)c1 366.9, N-H in NCCC(N)=O 472.9; ΔH 850.8 - 839.8 = 11.0 kJ/mol